## Bond strengths (calculated, isolated molecules, 298.15 K, machine-learned potential, ±2 kJ/mol)

### CC(=O)Oc1ccc(Br)nn1

bond: radicals formed; bond dissociation enthalpy (kJ/mol)
- C-C: [CH3] (methyl radical) + O=[C]Oc1ccc(Br)nn1; 393.0
- C-O: C[C]=O (acetyl radical) + [O]c1ccc(Br)nn1; 343.6
- C-O: CC([O])=O + Brc1cc[c]nn1; 413.5
- C-Br: CC(=O)Oc1cc[c]nn1 + [Br] (bromine atom); 325.8
- C-H: [CH2]C(=O)Oc1ccc(Br)nn1 + [H] (hydrogen atom); 412.5
- C-H: CC(=O)Oc1[c]cc(Br)nn1 + [H] (hydrogen atom); 471.6
- C-H: CC(=O)Oc1c[c]c(Br)nn1 + [H] (hydrogen atom); 473.3

### CC(=O)Oc1ccc(C#N)nn1

- C-C: [CH3] (methyl radical) + N#Cc1ccc(O[C]=O)nn1; 394.7
- C-O: C[C]=O (acetyl radical) + N#Cc1ccc([O])nn1; 349.7
- C-O: CC([O])=O + N#Cc1cc[c]nn1; 416.3
- C-C: CC(=O)Oc1cc[c]nn1 + [C]#N; 528.0
- C-H: [CH2]C(=O)Oc1ccc(C#N)nn1 + [H] (hydrogen atom); 412.5
- C-H: CC(=O)Oc1[c]cc(C#N)nn1 + [H] (hydrogen atom); 472.5
- C-H: CC(=O)Oc1c[c]c(C#N)nn1 + [H] (hydrogen atom); 474.3

### CC(=O)Oc1ccc(C(C)(C)C)nn1

- C-C: [CH3] (methyl radical) + CC(C)(C)c1ccc(O[C]=O)nn1; 389.6
- C-O: C[C]=O (acetyl radical) + CC(C)(C)c1ccc([O])nn1; 339.9
- C-O: CC([O])=O + CC(C)(C)c1cc[c]nn1; 413.1
- C-C: CC(=O)Oc1cc[c]nn1 + C[C](C)C (tert-butyl radical); 411.6
- C-C: C[C](C)c1ccc(OC(C)=O)nn1 + [CH3] (methyl radical); 319.9
- C-H: [CH2]C(=O)Oc1ccc(C(C)(C)C)nn1 + [H] (hydrogen atom); 413.1
- C-H: CC(=O)Oc1[c]cc(C(C)(C)C)nn1 + [H] (hydrogen atom); 468.8
- C-H: CC(=O)Oc1c[c]c(C(C)(C)C)nn1 + [H] (hydrogen atom); 462.3
- C-H: [CH2]C(C)(C)c1ccc(OC(C)=O)nn1 + [H] (hydrogen atom); 427.4

### CC(=O)Oc1ccc(C(C)=O)nn1

- C-C: [CH3] (methyl radical) + CC(=O)c1ccc(O[C]=O)nn1; 391.3
- C-O: C[C]=O (acetyl radical) + CC(=O)c1ccc([O])nn1; 348.5
- C-O: CC([O])=O + CC(=O)c1cc[c]nn1; 414.4
- C-C: CC(=O)Oc1cc[c]nn1 + C[C]=O (acetyl radical); 401.7
- C-C: CC(=O)Oc1ccc([C]=O)nn1 + [CH3] (methyl radical); 375.8
- C-H: [CH2]C(=O)Oc1ccc(C(C)=O)nn1 + [H] (hydrogen atom); 412.5
- C-H: CC(=O)Oc1[c]cc(C(C)=O)nn1 + [H] (hydrogen atom); 471.2
- C-H: CC(=O)Oc1c[c]c(C(C)=O)nn1 + [H] (hydrogen atom); 478.0
- C-H: [CH2]C(=O)c1ccc(OC(C)=O)nn1 + [H] (hydrogen atom); 400.0

### CC(=O)Oc1ccc(C(C)C)nn1

- C-C: [CH3] (methyl radical) + CC(C)c1ccc(O[C]=O)nn1; 389.8
- C-O: C[C]=O (acetyl radical) + CC(C)c1ccc([O])nn1; 340.4
- C-O: CC([O])=O + CC(C)c1cc[c]nn1; 412.3
- C-C: CC(=O)Oc1cc[c]nn1 + C[CH]C (isopropyl radical); 419.3
- C-C: C[CH]c1ccc(OC(C)=O)nn1 + [CH3] (methyl radical); 325.5
- C-H: [CH2]C(=O)Oc1ccc(C(C)C)nn1 + [H] (hydrogen atom); 412.4
- C-H: CC(=O)Oc1[c]cc(C(C)C)nn1 + [H] (hydrogen atom); 469.5
- C-H: CC(=O)Oc1c[c]c(C(C)C)nn1 + [H] (hydrogen atom); 464.1
- C-H: C[C](C)c1ccc(OC(C)=O)nn1 + [H] (hydrogen atom); 363.4
- C-H: [CH2]C(C)c1ccc(OC(C)=O)nn1 + [H] (hydrogen atom); 425.0

### CC(=O)Oc1ccc(C(N)=O)nn1

- C-C: [CH3] (methyl radical) + NC(=O)c1ccc(O[C]=O)nn1; 391.5
- C-O: C[C]=O (acetyl radical) + NC(=O)c1ccc([O])nn1; 348.2
- C-O: CC([O])=O + NC(=O)c1cc[c]nn1; 414.6
- C-C: CC(=O)Oc1cc[c]nn1 + N[C]=O; 426.8
- C-N: CC(=O)Oc1ccc([C]=O)nn1 + [NH2] (amino radical); 444.1
- C-H: [CH2]C(=O)Oc1ccc(C(N)=O)nn1 + [H] (hydrogen atom); 412.5
- C-H: CC(=O)Oc1[c]cc(C(N)=O)nn1 + [H] (hydrogen atom); 472.7
- C-H: CC(=O)Oc1c[c]c(C(N)=O)nn1 + [H] (hydrogen atom); 480.9
- N-H: CC(=O)Oc1ccc(C([NH])=O)nn1 + [H] (hydrogen atom); 489.4

### CC(=O)Oc1ccc(C)nn1

- C-C: [CH3] (methyl radical) + Cc1ccc(O[C]=O)nn1; 389.9
- C-O: C[C]=O (acetyl radical) + Cc1ccc([O])nn1; 341.7
- C-O: CC([O])=O + Cc1cc[c]nn1; 412.2
- C-C: CC(=O)Oc1cc[c]nn1 + [CH3] (methyl radical); 429.1
- C-H: [CH2]C(=O)Oc1ccc(C)nn1 + [H] (hydrogen atom); 412.4
- C-H: CC(=O)Oc1[c]cc(C)nn1 + [H] (hydrogen atom); 470.1
- C-H: CC(=O)Oc1c[c]c(C)nn1 + [H] (hydrogen atom); 465.5
- C-H: [CH2]c1ccc(OC(C)=O)nn1 + [H] (hydrogen atom); 385.1

### CC(=O)Oc1ccc(CN)nn1

- C-C: [CH3] (methyl radical) + NCc1ccc(O[C]=O)nn1; 389.4
- C-O: C[C]=O (acetyl radical) + NCc1ccc([O])nn1; 341.2
- C-O: CC([O])=O + NCc1cc[c]nn1; 412.4
- C-C: CC(=O)Oc1cc[c]nn1 + [CH2]N; 397.3
- C-N: [CH2]c1ccc(OC(C)=O)nn1 + [NH2] (amino radical); 317.9
- C-H: [CH2]C(=O)Oc1ccc(CN)nn1 + [H] (hydrogen atom); 412.6
- C-H: CC(=O)Oc1[c]cc(CN)nn1 + [H] (hydrogen atom); 470.3
- C-H: CC(=O)Oc1c[c]c(CN)nn1 + [H] (hydrogen atom); 467.9
- C-H: CC(=O)Oc1ccc([CH]N)nn1 + [H] (hydrogen atom); 322.1
- N-H: CC(=O)Oc1ccc(C[NH])nn1 + [H] (hydrogen atom); 417.6